**Computed torsional energies (gas phase, the rest relaxed at each angle, atoms numbered as in the SMILES, hydrogens last, from a machine-learned potential, ±0.1 kcal/mol)**

**Cc1ccc([C@@H]2C=CC3=CC=C[C@@H]32)cc1**

C4-C5-C6-C7 angle (degrees): relative energy (kcal/mol)
0: 1.6
30: 0.2
60: 0.0
90: 0.9
120: 3.1
150: 4.2
180: 1.5
210: 0.2
240: 0.0
270: 0.7
300: 3.0
330: 4.0

**CC[C@@H]1C(=O)N[C@@H]1N(C)C**

C1-C2-C3-C4 angle (degrees): relative energy (kcal/mol)
0: 2.7
30: 1.0
60: 1.7
90: 5.6
120: 8.4
150: 4.4
180: 1.8
210: 1.2
240: 2.3
270: 0.7
300: 0.1
330: 1.9

**FC(F)(F)/C=C/C[SiH3]**

F1-C2-C5-C6 angle (degrees): relative energy (kcal/mol)
0: 0.0
30: 0.8
60: 1.8
90: 0.8
120: 0.0
150: 0.7
180: 1.8
210: 0.7
240: 0.0
270: 0.8
300: 1.8
330: 0.8